## Enthalpies of isomers (calculated, isolated molecules, 298.15 K)

### C9H8N2O (±0.5 kcal/mol)

isomer: ΔH relative to the lowest isomer listed (kcal/mol)
C=Cc1cc(-c2ccco2)n[nH]1: 46.8
CC(=O)c1ccc(C=[N+]=[N-])cc1: 43.4
COc1ccc2ccnnc2c1: 41.3
C#CNC(=O)Nc1ccccc1: 39.5
Cc1ccnc(C#CC(N)=O)c1: 38.6
Nc1coc(-c2ccccc2)n1: 14.1
N#Cc1ccc(CC(N)=O)cc1: 0.9
Cc1nc2ccc(C=O)cc2[nH]1: 0.0

### C8H18N2 (±0.2 kcal/mol)

C[C@H]1CCC[C@@H](NN)CC1: 0.2
C[C@H]1CCC[C@H](NN)CC1: 0.0

### C9H11NO (±0.2 kcal/mol)

N#CC[C@@H]1C=C[C@@H](CO)C=C1: 0.7
N#CC[C@@H]1C=C[C@H](CO)C=C1: 0.0